## Electron affinities of radicals, computed (gas phase, 298.15 K, ±2 kJ/mol)

radical: anion, electron affinity (kJ/mol)
[O]CCCSCC(F)F: [O-]CCCSCC(F)F, 236